Computed electron affinities of radicals (isolated molecules, 298.15 K, machine-learned potential, ±2 kJ/mol)

radical	anion	electron affinity (kJ/mol)
[CH2]C(=O)CC=CCOC(C)=O	[CH2-]C(=O)CC=CCOC(C)=O	202.7
CC(=O)[CH]C=CCOC(C)=O	CC(=O)[CH-]C=CCOC(C)=O	200.6
[CH2]C(=O)OCC=CCC(C)=O	[CH2-]C(=O)OCC=CCC(C)=O	210.2
CC(=O)CC=CCOP([O])(=O)O	CC(=O)CC=CCOP(=O)([O-])O	433.8
[CH2]C(=O)CC=CCO[N+](=O)[O-]	[CH2-]C(=O)CC=CCO[N+](=O)[O-]	229.1
CC(=O)[CH]C=CCO[N+](=O)[O-]	CC(=O)[CH-]C=CCO[N+](=O)[O-]	231.3